# Reaction enthalpies from bond strengths (calculated, gas phase, 298.15 K, bond dissociation enthalpies in kcal/mol, ±0.5 kcal/mol)

C=Cc1ccc(S)cc1 + Cl (hydrogen chloride) → C=Cc1ccc(S)cc1Cl + [H][H] (hydrogen): ΔH 15.6 kcal/mol
  broken: C-H in C=Cc1ccc(S)cc1 112.9, Cl-H in Cl (hydrogen chloride) 103.0
  formed: C-Cl in C=Cc1ccc(S)cc1Cl 96.2, H-H in [H][H] (hydrogen) 104.1